Electron affinities of radicals, calculated (isolated molecules, 298.15 K, machine-learned potential, ±0.6 kcal/mol):

radical: anion | electron affinity (kcal/mol)
[CH2]S(N)(=O)=O: [CH2-]S(N)(=O)=O | 49.2
CS([NH])(=O)=O: CS([NH-])(=O)=O | 73.0
[CH2]C(=O)OCCc1ccc(F)cc1: [CH2-]C(=O)OCCc1ccc(F)cc1 | 46.8
[C]#CCC=CC(=O)CCc1ccccc1: [C-]#CCC=CC(=O)CCc1ccccc1 | 75.1
C#CCC=CC(=O)[CH]Cc1ccccc1: C#CCC=CC(=O)[CH-]Cc1ccccc1 | 52.3